Heats of reaction (computed, isolated molecules, 298.15 K, from a machine-learned potential, ±2 kJ/mol)

{"reaction": "NCCC(F)S + ClCl = NCC(Cl)C(F)S + Cl", "delta_h_kj_per_mol": -121, "delta_g_kj_per_mol": -117}
{"reaction": "NCCC(F)S + ClCl = NCCC(F)(S)Cl + Cl", "delta_h_kj_per_mol": -116, "delta_g_kj_per_mol": -112}
{"reaction": "NCCC(F)S + C = CCC(F)S + CN", "delta_h_kj_per_mol": 20, "delta_g_kj_per_mol": 12}
{"reaction": "NCCC(F)S + C = CC(F)S + CCN", "delta_h_kj_per_mol": 12, "delta_g_kj_per_mol": 4}
{"reaction": "O=C(O)CC(F)Br = O=C(O)C=CF + Br", "delta_h_kj_per_mol": 63, "delta_g_kj_per_mol": 19}
{"reaction": "O=C(O)CC(F)Br + N = NC(F)CC(=O)O + Br", "delta_h_kj_per_mol": -28, "delta_g_kj_per_mol": -23}
{"reaction": "O=C(O)CC(F)Br + CO = COC(=O)CC(F)Br + O", "delta_h_kj_per_mol": -22, "delta_g_kj_per_mol": -17}
{"reaction": "O=C(O)CC(F)Br + ClCl = O=C(O)CC(F)(Cl)Br + Cl", "delta_h_kj_per_mol": -101, "delta_g_kj_per_mol": -96}
{"reaction": "O=C(O)CC(F)Br + ClCl = O=C(O)C(Cl)C(F)Br + Cl", "delta_h_kj_per_mol": -96, "delta_g_kj_per_mol": -93}
{"reaction": "O=C(O)CC(F)Br + C = CC(=O)O + CC(F)Br", "delta_h_kj_per_mol": -2, "delta_g_kj_per_mol": -11}
{"reaction": "O=C(O)CC(F)Br + C = CCC(F)Br + O=CO", "delta_h_kj_per_mol": 29, "delta_g_kj_per_mol": 22}
{"reaction": "O=C(O)CC(F)Br + Cl = O=C(O)CC(F)Cl + Br", "delta_h_kj_per_mol": 3, "delta_g_kj_per_mol": 3}